## Effects of one substituent (computed, gas phase, 298.15 K, machine-learned potential, ±2 kJ/mol)

### Bond dissociation enthalpy

substituent	molecule	product	bond dissociation enthalpy (kJ/mol)
fluoro	O=S(=O)(CO)NCF	O=[S](=O)CO + [NH]CF	313.6
amino	NCNS(=O)(=O)CO	[NH]CN + O=[S](=O)CO	315.1
formyl	O=CCNS(=O)(=O)CO	[NH]CC=O + O=[S](=O)CO	313.7
tert-butyl	CC(C)(C)CNS(=O)(=O)CO	CC(C)(C)C[NH] + O=[S](=O)CO	313.3
carboxy	O=C(O)CNS(=O)(=O)CO	[NH]CC(=O)O + O=[S](=O)CO	302.9
acetyl	CC(=O)CNS(=O)(=O)CO	CC(=O)C[NH] + O=[S](=O)CO	317.0
methoxycarbonyl	COC(=O)CNS(=O)(=O)CO	COC(=O)C[NH] + O=[S](=O)CO	316.7
vinyl	C=CCNS(=O)(=O)CO	C=CC[NH] + O=[S](=O)CO	314.1
hydroxymethyl	O=S(=O)(CO)NCCO	O=[S](=O)CO + [NH]CCO	310.2
trifluoromethyl	O=S(=O)(CO)NCC(F)(F)F	O=[S](=O)CO + [NH]CC(F)(F)F	310.5
methylsulfonyl	CS(=O)(=O)CNS(=O)(=O)CO	CS(=O)(=O)C[NH] + O=[S](=O)CO	311.7
chloro	O=S(=O)(CO)NCCl	O=[S](=O)CO + [NH]CCl	312.4

substituent	molecule	product	bond dissociation enthalpy (kJ/mol)
methoxy	COc1ccc(C2CC2)o1	COc1[c]cc(C2CC2)o1 + [H]	504.6
vinyl	C=Cc1ccc(C2CC2)o1	C=Cc1[c]cc(C2CC2)o1 + [H]	500.8
bromo	Brc1ccc(C2CC2)o1	Brc1[c]cc(C2CC2)o1 + [H]	505.7
dimethylamino	CN(C)c1ccc(C2CC2)o1	CN(C)c1[c]cc(C2CC2)o1 + [H]	502.4
cyclopropyl	c1cc(C2CC2)oc1C1CC1	[c]1cc(C2CC2)oc1C1CC1 + [H]	498.0
acetoxy	CC(=O)Oc1ccc(C2CC2)o1	CC(=O)Oc1[c]cc(C2CC2)o1 + [H]	505.9
cyano	N#Cc1ccc(C2CC2)o1	N#Cc1[c]cc(C2CC2)o1 + [H]	501.7
4-chlorophenyl	Clc1ccc(-c2ccc(C3CC3)o2)cc1	Clc1ccc(-c2[c]cc(C3CC3)o2)cc1 + [H]	499.4
methylsulfonyl	CS(=O)(=O)c1ccc(C2CC2)o1	CS(=O)(=O)c1[c]cc(C2CC2)o1 + [H]	507.9
methylsulfinyl	CS(=O)c1ccc(C2CC2)o1	CS(=O)c1[c]cc(C2CC2)o1 + [H]	503.6
H	c1coc(C2CC2)c1 (2-cyclopropylfuran)	[c]1coc(C2CC2)c1 + [H]	500.6
aminomethyl	NCc1ccc(C2CC2)o1	NCc1[c]cc(C2CC2)o1 + [H]	498.5

### Deprotonation enthalpy

substituent	molecule	product	deprotonation enthalpy (kJ/mol)
methoxymethyl	COCCC(CO)S(C)(=O)=O	COCCC(C[O-])S(C)(=O)=O	1496.2
4-chlorophenyl	CS(=O)(=O)C(CO)Cc1ccc(Cl)cc1	CS(=O)(=O)C(C[O-])Cc1ccc(Cl)cc1	1464.9
hydroxy	CS(=O)(=O)C(CO)CO	CS(=O)(=O)C(C[O-])CO	1455.1
propargyl	C#CCCC(CO)S(C)(=O)=O	C#CCCC(C[O-])S(C)(=O)=O	1484.3
dimethylphosphino	CP(C)CC(CO)S(C)(=O)=O	CP(C)CC(C[O-])S(C)(=O)=O	1476.7
bromo	CS(=O)(=O)C(CO)CBr	CS(=O)(=O)C(C[O-])CBr	1471.3
allyl	C=CCCC(CO)S(C)(=O)=O	C=CCCC(C[O-])S(C)(=O)=O	1488.6
H	CC(CO)S(C)(=O)=O	CC(C[O-])S(C)(=O)=O	1497.4